Conformers (computed, gas phase, atoms numbered as in the SMILES, hydrogens last, machine-learned potential, ±0.1 kcal/mol)

C[C@@H](C[Si](C)(C)CCl)[C@@H]1OCC[C@@H]1O

conformer,shape,energy above the lowest (kcal/mol)
1,C1-C2-C3-Si4 -134°; C2-C3-Si4-C5 -173°; C3-Si4-C7-Cl8 77°; C1-C2-C9-O10 -170°; C12-C13-O14-H35 -71°,0.00
2,C1-C2-C3-Si4 -166°; C2-C3-Si4-C5 -101°; C3-Si4-C7-Cl8 57°; C1-C2-C9-O10 -177°; C12-C13-O14-H35 -174°,0.53
3,C1-C2-C3-Si4 -75°; C2-C3-Si4-C5 -168°; C3-Si4-C7-Cl8 51°; C1-C2-C9-O10 173°; C12-C13-O14-H35 -65°,0.55
4,C1-C2-C3-Si4 -76°; C2-C3-Si4-C5 80°; C3-Si4-C7-Cl8 -56°; C1-C2-C9-O10 -78°; C12-C13-O14-H35 -177°,1.26
5,C1-C2-C3-Si4 -82°; C2-C3-Si4-C5 -175°; C3-Si4-C7-Cl8 55°; C1-C2-C9-O10 180°; C12-C13-O14-H35 62°,1.63

C[C@@H](C[Si](C)(C)CCl)[C@@H]1OCC[C@H]1O

conformer,shape,energy above the lowest (kcal/mol)
1,C1-C2-C3-Si4 -169°; C2-C3-Si4-C5 35°; C3-Si4-C7-Cl8 -51°; C1-C2-C9-O10 65°; C12-C13-O14-H35 -167°,0.00
2,C1-C2-C3-Si4 -177°; C2-C3-Si4-C5 35°; C3-Si4-C7-Cl8 -56°; C1-C2-C9-O10 61°; C12-C13-O14-H35 -85°,0.87
3,C1-C2-C3-Si4 -162°; C2-C3-Si4-C5 22°; C3-Si4-C7-Cl8 -176°; C1-C2-C9-O10 -168°; C12-C13-O14-H35 170°,1.48
4,C1-C2-C3-Si4 -167°; C2-C3-Si4-C5 149°; C3-Si4-C7-Cl8 -56°; C1-C2-C9-O10 59°; C12-C13-O14-H35 -161°,1.99
5,C1-C2-C3-Si4 -169°; C2-C3-Si4-C5 -87°; C3-Si4-C7-Cl8 59°; C1-C2-C9-O10 64°; C12-C13-O14-H35 -67°,2.05

C[C@@H](C[Si](C)(C)CCl)[C@H]1OCC[C@@H]1O

conformer,shape,energy above the lowest (kcal/mol)
1,C1-C2-C3-Si4 -81°; C2-C3-Si4-C5 66°; C3-Si4-C7-Cl8 -54°; C1-C2-C9-O10 52°; C12-C13-O14-H35 72°,0.00
2,C1-C2-C3-Si4 -150°; C2-C3-Si4-C5 71°; C3-Si4-C7-Cl8 74°; C1-C2-C9-O10 -55°; C12-C13-O14-H35 -166°,0.35
3,C1-C2-C3-Si4 -62°; C2-C3-Si4-C5 -38°; C3-Si4-C7-Cl8 61°; C1-C2-C9-O10 53°; C12-C13-O14-H35 -177°,0.56
4,C1-C2-C3-Si4 -74°; C2-C3-Si4-C5 -169°; C3-Si4-C7-Cl8 51°; C1-C2-C9-O10 170°; C12-C13-O14-H35 -174°,0.87
5,C1-C2-C3-Si4 54°; C2-C3-Si4-C5 -86°; C3-Si4-C7-Cl8 -63°; C1-C2-C9-O10 59°; C12-C13-O14-H35 165°,1.02

O=C(OCc1ccccc1)OCC1CC1

conformer,shape,energy above the lowest (kcal/mol)
1,O1-C2-O3-C4 4°; C2-O3-C4-C5 84°; O3-C4-C5-C6 78°; O1-C2-O11-C12 4°; C2-O11-C12-C13 91°,0.00
2,O1-C2-O3-C4 5°; C2-O3-C4-C5 81°; O3-C4-C5-C6 -105°; O1-C2-O11-C12 1°; C2-O11-C12-C13 78°,0.07
3,O1-C2-O3-C4 -5°; C2-O3-C4-C5 -83°; O3-C4-C5-C6 -80°; O1-C2-O11-C12 -1°; C2-O11-C12-C13 178°,0.26
4,O1-C2-O3-C4 -5°; C2-O3-C4-C5 -84°; O3-C4-C5-C6 -80°; O1-C2-O11-C12 0°; C2-O11-C12-C13 179°,0.29